**Conformers, calculated (isolated molecules, atoms numbered as in the SMILES, hydrogens last, machine-learned potential, ±0.1 kcal/mol)**

C=C[C@@H](N/C=C\[S@@](C)=O)P(C)C:

| conformer | shape | relative energy (kcal/mol) |
| --- | --- | --- |
| 1 | C1-C2-C3-N4 129°; C2-C3-N4-C5 -62°; C3-N4-C5-C6 -163°; C5-C6-S7-C8 -86°; C2-C3-P10-C11 -73°; hydrogen bond N4-H···O9 1.90 Å | 0.00 |
| 2 | C1-C2-C3-N4 136°; C2-C3-N4-C5 -55°; C3-N4-C5-C6 -163°; C5-C6-S7-C8 -87°; C2-C3-P10-C11 63°; hydrogen bond N4-H···O9 1.93 Å | 0.34 |
| 3 | C1-C2-C3-N4 -10°; C2-C3-N4-C5 -81°; C3-N4-C5-C6 157°; C5-C6-S7-C8 -139°; C2-C3-P10-C11 60°; hydrogen bond N4-H···O9 2.02 Å | 0.91 |

C1=C[C@@H]2C=C([C@@H]3CO3)[C@H](C1)C2:

| conformer | shape | relative energy (kcal/mol) |
| --- | --- | --- |
| 1 | C4-C5-C6-C7 72° | 0.00 |
| 2 | C4-C5-C6-C7 -30° | 0.39 |

CC(=O)Oc1ccnc(C#N)n1:

| conformer | shape | relative energy (kcal/mol) |
| --- | --- | --- |
| 1 | C1-C2-O4-C5 -179°; C2-O4-C5-C6 42° | 0.00 |
| 2 | C1-C2-O4-C5 41°; C2-O4-C5-C6 -162° | 2.80 |

C=C(CO/C=C/C(=O)O)OC(C)=O:

| conformer | shape | relative energy (kcal/mol) |
| --- | --- | --- |
| 1 | C1-C2-C3-O4 129°; C2-C3-O4-C5 178°; C3-O4-C5-C6 1°; C5-C6-C7-O8 0°; C6-C7-O9-H20 -180° | 0.00 |
| 2 | C1-C2-C3-O4 143°; C2-C3-O4-C5 -73°; C3-O4-C5-C6 1°; C5-C6-C7-O8 0°; C6-C7-O9-H20 -180° | 0.00 |
| 3 | C1-C2-C3-O4 30°; C2-C3-O4-C5 75°; C3-O4-C5-C6 -3°; C5-C6-C7-O8 0°; C6-C7-O9-H20 -180° | 0.24 |
| 4 | C1-C2-C3-O4 -34°; C2-C3-O4-C5 -75°; C3-O4-C5-C6 3°; C5-C6-C7-O8 -180°; C6-C7-O9-H20 180° | 0.52 |

C=C(CO/C=C\C(=O)O)OC(C)=O:

| conformer | shape | relative energy (kcal/mol) |
| --- | --- | --- |
| 1 | C1-C2-C3-O4 140°; C2-C3-O4-C5 173°; C3-O4-C5-C6 -169°; C5-C6-C7-O8 5°; C6-C7-O9-H20 -179° | 0.00 |
| 2 | C1-C2-C3-O4 16°; C2-C3-O4-C5 76°; C3-O4-C5-C6 -171°; C5-C6-C7-O8 4°; C6-C7-O9-H20 -179° | 0.08 |
| 3 | C1-C2-C3-O4 15°; C2-C3-O4-C5 73°; C3-O4-C5-C6 -172°; C5-C6-C7-O8 178°; C6-C7-O9-H20 -1° | 0.43 |
| 4 | C1-C2-C3-O4 -124°; C2-C3-O4-C5 66°; C3-O4-C5-C6 -144°; C5-C6-C7-O8 -180°; C6-C7-O9-H20 -3° | 0.64 |
| 5 | C1-C2-C3-O4 -137°; C2-C3-O4-C5 -132°; C3-O4-C5-C6 159°; C5-C6-C7-O8 -178°; C6-C7-O9-H20 3° | 0.64 |

Cc1cc(O)cc(C(=O)O)c1/C=N/O:

| conformer | shape | relative energy (kcal/mol) |
| --- | --- | --- |
| 1 | C3-C4-O5-H19 -180°; C6-C7-C8-O9 165°; C7-C8-O10-H21 178°; C7-C11-C12-N13 140°; C12-N13-O14-H23 177° | 0.00 |
| 2 | C3-C4-O5-H19 179°; C6-C7-C8-O9 19°; C7-C8-O10-H21 179°; C7-C11-C12-N13 -139°; C12-N13-O14-H23 -178° | 0.77 |
| 3 | C3-C4-O5-H19 179°; C6-C7-C8-O9 43°; C7-C8-O10-H21 180°; C7-C11-C12-N13 40°; C12-N13-O14-H23 -177° | 1.28 |
| 4 | C3-C4-O5-H19 0°; C6-C7-C8-O9 134°; C7-C8-O10-H21 177°; C7-C11-C12-N13 -47°; C12-N13-O14-H23 -179° | 2.03 |
| 5 | C3-C4-O5-H19 0°; C6-C7-C8-O9 30°; C7-C8-O10-H21 -11°; C7-C11-C12-N13 -43°; C12-N13-O14-H23 180°; hydrogen bond O10-H···N13 1.74 Å | 2.97 |